Bond lengths and angles, calculated (isolated molecules, atoms numbered as in the SMILES, hydrogens last):

C(=N/c1ccccc1)/n1cnnn1

{"bond": "C1=N2", "length_angstrom": 1.260}
{"bond": "N2-C3", "length_angstrom": 1.414}
{"bond": "C3:C4", "length_angstrom": 1.393}
{"bond": "C4:C5", "length_angstrom": 1.390}
{"bond": "C5:C6", "length_angstrom": 1.391}
{"bond": "C6:C7", "length_angstrom": 1.391}
{"bond": "C7:C8", "length_angstrom": 1.390}
{"bond": "C1-N9", "length_angstrom": 1.416}
{"bond": "N9:C10", "length_angstrom": 1.356}
{"bond": "C10:N11", "length_angstrom": 1.306}
{"bond": "N11:N12", "length_angstrom": 1.369}
{"bond": "N12:N13", "length_angstrom": 1.278}
{"bond": "C8:C3", "length_angstrom": 1.393}
{"bond": "N13:N9", "length_angstrom": 1.361}
{"bond": "C1-H14", "length_angstrom": 1.082}
{"bond": "C4-H15", "length_angstrom": 1.081}
{"bond": "C5-H16", "length_angstrom": 1.081}
{"bond": "C6-H17", "length_angstrom": 1.080}
{"bond": "C7-H18", "length_angstrom": 1.081}
{"bond": "C8-H19", "length_angstrom": 1.081}
{"bond": "C10-H20", "length_angstrom": 1.073}

{"angle": "N2-C1-N9", "value_degrees": 128.3}
{"angle": "C1-N2-C3", "value_degrees": 121.3}
{"angle": "N2-C3-C4", "value_degrees": 119.9}
{"angle": "N2-C3-C8", "value_degrees": 119.7}
{"angle": "C4-C3-C8", "value_degrees": 120.3}
{"angle": "C3-C4-C5", "value_degrees": 119.6}
{"angle": "C4-C5-C6", "value_degrees": 120.4}
{"angle": "C5-C6-C7", "value_degrees": 119.6}
{"angle": "C6-C7-C8", "value_degrees": 120.4}
{"angle": "C7-C8-C3", "value_degrees": 119.6}
{"angle": "C1-N9-C10", "value_degrees": 135.8}
{"angle": "C1-N9-N13", "value_degrees": 117.0}
{"angle": "C10-N9-N13", "value_degrees": 107.2}
{"angle": "N9-C10-N11", "value_degrees": 109.0}

C(=N\c1ccccc1)/n1cnnn1

{"bond": "C1=N2", "length_angstrom": 1.262}
{"bond": "N2-C3", "length_angstrom": 1.414}
{"bond": "C3:C4", "length_angstrom": 1.394}
{"bond": "C4:C5", "length_angstrom": 1.388}
{"bond": "C5:C6", "length_angstrom": 1.392}
{"bond": "C6:C7", "length_angstrom": 1.390}
{"bond": "C7:C8", "length_angstrom": 1.390}
{"bond": "C1-N9", "length_angstrom": 1.401}
{"bond": "N9:C10", "length_angstrom": 1.348}
{"bond": "C10:N11", "length_angstrom": 1.307}
{"bond": "N11:N12", "length_angstrom": 1.369}
{"bond": "N12:N13", "length_angstrom": 1.282}
{"bond": "C8:C3", "length_angstrom": 1.395}
{"bond": "N13:N9", "length_angstrom": 1.353}
{"bond": "C1-H14", "length_angstrom": 1.087}
{"bond": "C4-H15", "length_angstrom": 1.080}
{"bond": "C5-H16", "length_angstrom": 1.080}
{"bond": "C6-H17", "length_angstrom": 1.080}
{"bond": "C7-H18", "length_angstrom": 1.080}
{"bond": "C8-H19", "length_angstrom": 1.082}
{"bond": "C10-H20", "length_angstrom": 1.073}

{"angle": "N2-C1-N9", "value_degrees": 119.4}
{"angle": "C1-N2-C3", "value_degrees": 117.8}
{"angle": "N2-C3-C4", "value_degrees": 117.6}
{"angle": "N2-C3-C8", "value_degrees": 122.4}
{"angle": "C4-C3-C8", "value_degrees": 120.0}
{"angle": "C3-C4-C5", "value_degrees": 119.9}
{"angle": "C4-C5-C6", "value_degrees": 120.3}
{"angle": "C5-C6-C7", "value_degrees": 119.8}
{"angle": "C6-C7-C8", "value_degrees": 120.3}
{"angle": "C7-C8-C3", "value_degrees": 119.8}
{"angle": "C1-N9-C10", "value_degrees": 131.2}
{"angle": "C1-N9-N13", "value_degrees": 120.8}
{"angle": "C10-N9-N13", "value_degrees": 108.0}
{"angle": "N9-C10-N11", "value_degrees": 108.8}

CN(/C=C\c1ccc(Cl)cc1)CP(C)C

{"bond": "C1-N2", "length_angstrom": 1.443}
{"bond": "N2-C3", "length_angstrom": 1.373}
{"bond": "C3=C4", "length_angstrom": 1.352}
{"bond": "C4-C5", "length_angstrom": 1.467}
{"bond": "C5:C6", "length_angstrom": 1.400}
{"bond": "C6:C7", "length_angstrom": 1.388}
{"bond": "C7:C8", "length_angstrom": 1.389}
{"bond": "C8-Cl9", "length_angstrom": 1.733}
{"bond": "C8:C10", "length_angstrom": 1.388}
{"bond": "C10:C11", "length_angstrom": 1.389}
{"bond": "N2-C12", "length_angstrom": 1.443}
{"bond": "C12-P13", "length_angstrom": 1.863}
{"bond": "P13-C14", "length_angstrom": 1.836}
{"bond": "P13-C15", "length_angstrom": 1.837}
{"bond": "C11:C5", "length_angstrom": 1.401}
{"bond": "C1-H16", "length_angstrom": 1.091}
{"bond": "C1-H17", "length_angstrom": 1.093}
{"bond": "C1-H18", "length_angstrom": 1.087}
{"bond": "C3-H19", "length_angstrom": 1.086}
{"bond": "C4-H20", "length_angstrom": 1.083}
{"bond": "C6-H21", "length_angstrom": 1.082}
{"bond": "C7-H22", "length_angstrom": 1.080}
{"bond": "C10-H23", "length_angstrom": 1.080}
{"bond": "C11-H24", "length_angstrom": 1.082}
{"bond": "C12-H25", "length_angstrom": 1.095}
{"bond": "C12-H26", "length_angstrom": 1.094}
{"bond": "C14-H27", "length_angstrom": 1.090}
{"bond": "C14-H28", "length_angstrom": 1.092}
{"bond": "C14-H29", "length_angstrom": 1.090}
{"bond": "C15-H30", "length_angstrom": 1.092}
{"bond": "C15-H31", "length_angstrom": 1.089}
{"bond": "C15-H32", "length_angstrom": 1.089}

{"angle": "C1-N2-C3", "value_degrees": 123.3}
{"angle": "C1-N2-C12", "value_degrees": 117.1}
{"angle": "C3-N2-C12", "value_degrees": 118.8}
{"angle": "N2-C3-C4", "value_degrees": 129.9}
{"angle": "C3-C4-C5", "value_degrees": 128.7}
{"angle": "C4-C5-C6", "value_degrees": 120.3}
{"angle": "C4-C5-C11", "value_degrees": 121.8}
{"angle": "C6-C5-C11", "value_degrees": 117.8}
{"angle": "C5-C6-C7", "value_degrees": 121.5}
{"angle": "C6-C7-C8", "value_degrees": 119.2}
{"angle": "C7-C8-Cl9", "value_degrees": 119.6}
{"angle": "C7-C8-C10", "value_degrees": 120.8}
{"angle": "Cl9-C8-C10", "value_degrees": 119.6}
{"angle": "C8-C10-C11", "value_degrees": 119.3}